Geometry and vibrations (calculated, gas phase, Å, at the energy minimum):

NCc1ccc([C@@H]2CO2)[nH]1, C7H10N2O

20
C7H10N2O
H 1.80 -2.08 1.21
C 0.00 -0.43 -1.93
H 0.44 0.27 1.14
H 2.78 -0.97 -1.52
N 0.06 0.02 0.24
C 2.57 -1.77 0.51
H -3.01 1.36 0.20
H -2.15 2.19 2.40
C 0.80 -0.46 -0.81
C 2.18 -0.92 -0.62
H 0.29 -0.76 -2.91
O 2.87 -0.37 0.52
H 3.43 -2.42 0.41
C -1.26 0.10 -1.53
N -1.51 1.87 1.68
H -2.12 0.25 -2.15
C -2.18 0.93 0.78
H -2.60 0.13 1.39
C -1.19 0.37 -0.19
H -1.21 2.69 1.17

Vibrational wavenumbers, cm⁻¹: 55, 84, 118, 136, 195, 273, 309, 413, 426, 476, 599, 618, 653, 694, 724, 784, 834, 845, 865, 889, 976, 991, 1010, 1037, 1048, 1070, 1101, 1151, 1172, 1175, 1206, 1250, 1270, 1296, 1310, 1403, 1419, 1461, 1478, 1517, 1524, 1576, 1639, 1657, 3014, 3055, 3108, 3154, 3207, 3243, 3257, 3502, 3593, 3642
Zero-point energy: 440 kJ/mol
Entropy at 298.15 K (vibrations below 60 cm^-1 counted as 60): 401.7 J/(mol K)
Rotational constants (GHz): 2.462, 0.886, 0.696

CP(C)c1ccc(CC(=O)O)[nH]1, C8H12NO2P

24
C8H12NO2P
H 1.42 3.28 0.47
C 0.53 -1.28 1.34
C 0.39 3.35 0.81
N 0.33 -0.29 -0.62
H 0.34 3.08 1.86
H 0.25 -0.18 -1.62
H 0.06 4.38 0.69
H -2.62 3.40 0.60
H 2.29 -2.48 -1.00
C -0.09 0.64 0.31
O 0.53 -4.18 -2.40
C 0.69 -1.45 -0.02
H 0.13 -4.25 -3.28
C -2.23 2.39 0.72
C 0.04 0.03 1.55
H -0.19 0.49 2.49
P -0.66 2.26 -0.23
H -2.96 1.69 0.31
C 1.23 -2.62 -0.77
H -2.08 2.18 1.78
H 1.17 -3.52 -0.15
O 0.13 -2.03 -2.83
H 0.74 -2.02 2.09
C 0.56 -2.88 -2.09

Vibrational wavenumbers, cm⁻¹: 14, 32, 52, 91, 109, 163, 199, 210, 224, 257, 291, 316, 364, 391, 459, 525, 609, 629, 641, 676, 693, 694, 725, 777, 792, 831, 856, 890, 903, 918, 957, 966, 976, 1015, 1061, 1154, 1159, 1232, 1254, 1289, 1315, 1318, 1330, 1397, 1424, 1462, 1464, 1467, 1472, 1476, 1479, 1493, 1609, 1808, 3021, 3029, 3031, 3116, 3117, 3130, 3132, 3132, 3235, 3250, 3630, 3763
Zero-point energy: 505 kJ/mol
Entropy at 298.15 K (vibrations below 60 cm^-1 counted as 60): 479.3 J/(mol K)
Rotational constants (GHz): 1.854, 0.381, 0.348

BrCn1nncc1CSc1cnsc1, C7H7BrN4S2

21
C7H7BrN4S2
H 2.24 0.07 -0.15
H -0.74 -2.48 0.68
C -0.79 -2.07 1.69
N -0.50 -0.68 1.68
N -0.04 2.37 -3.17
H -1.97 0.45 -0.93
C -0.04 0.36 -1.99
H 1.89 -1.53 0.50
N -1.25 0.16 2.43
H 1.58 1.08 -3.34
C 0.30 1.30 1.43
C -1.25 0.88 -1.60
S 0.63 -1.17 -1.46
C 0.61 1.26 -2.89
S -1.47 2.38 -2.36
H -1.76 -2.21 2.15
H 0.85 2.18 1.15
Br 0.50 -3.08 2.75
N -0.77 1.35 2.28
C 1.44 -0.63 0.09
C 0.49 -0.00 1.04

Vibrational wavenumbers, cm⁻¹: 20, 25, 36, 50, 94, 122, 126, 242, 266, 284, 300, 374, 399, 435, 506, 621, 633, 665, 678, 705, 712, 730, 765, 793, 811, 851, 873, 896, 908, 915, 941, 988, 1093, 1111, 1123, 1165, 1234, 1241, 1262, 1287, 1301, 1331, 1335, 1345, 1382, 1466, 1478, 1500, 1517, 1602, 3067, 3123, 3132, 3205, 3208, 3240, 3272
Zero-point energy: 376 kJ/mol
Entropy at 298.15 K (vibrations below 60 cm^-1 counted as 60): 494.2 J/(mol K)
Rotational constants (GHz): 0.948, 0.217, 0.192

CC(=O)c1cc(CNc2ccccc2)c2ncnnc2c1, C16H14N4O

35
C16H14N4O
C 0.43 -2.11 1.02
C 1.80 0.86 2.72
H -2.94 0.30 -4.18
C 0.07 2.37 3.45
C 0.10 -1.37 -0.26
H 2.23 -1.31 1.57
N 1.83 0.10 -3.19
H -1.93 1.61 3.28
H 4.35 -1.14 -1.59
N 2.43 -1.31 -0.87
C -1.18 -1.03 -0.60
C -2.93 0.03 -2.05
H -0.49 -2.39 1.52
H 0.97 -3.03 0.78
O -3.78 -0.33 -1.27
H -0.23 3.32 3.86
H -2.77 1.79 -3.26
H 2.17 2.82 3.49
H -4.34 0.96 -3.31
N 3.06 -0.22 -2.91
C -3.27 0.82 -3.28
C 0.85 -0.28 -2.32
N 1.28 -1.35 1.92
H -0.66 0.63 -3.55
C -0.49 0.07 -2.64
C -1.49 -0.30 -1.78
C 3.31 -0.91 -1.76
H 2.85 0.65 2.56
C 1.41 2.09 3.25
C -0.50 0.18 2.60
H -1.26 -0.55 2.37
C 0.85 -0.11 2.39
C 1.15 -0.99 -1.14
C -0.88 1.41 3.13
H -2.01 -1.29 0.04

Vibrational wavenumbers, cm⁻¹: 19, 22, 46, 48, 91, 105, 140, 161, 166, 181, 212, 253, 302, 314, 338, 380, 412, 416, 448, 467, 491, 504, 530, 545, 550, 594, 614, 626, 659, 677, 684, 705, 711, 760, 767, 811, 832, 845, 892, 908, 916, 926, 951, 970, 974, 978, 992, 1000, 1014, 1042, 1049, 1050, 1090, 1095, 1109, 1130, 1155, 1171, 1200, 1238, 1243, 1266, 1285, 1294, 1339, 1347, 1361, 1382, 1397, 1416, 1440, 1467, 1471, 1479, 1488, 1493, 1518, 1533, 1543, 1546, 1618, 1640, 1656, 1663, 1748, 3049, 3068, 3115, 3121, 3166, 3169, 3182, 3191, 3194, 3204, 3207, 3212, 3212, 3579
Zero-point energy: 721 kJ/mol
Entropy at 298.15 K (vibrations below 60 cm^-1 counted as 60): 557.4 J/(mol K)
Rotational constants (GHz): 0.366, 0.266, 0.187

BrC[C@@H](Br)C1CCC1, C6H10Br2

18
C6H10Br2
H -2.18 -1.63 1.36
H -1.90 0.30 -0.86
Br 1.15 1.42 1.86
H -1.82 -2.14 -0.30
H 0.52 -2.47 0.53
C 1.09 1.90 -0.87
H 0.31 -0.74 -1.21
C 0.00 -1.55 0.77
C -1.52 -1.48 0.51
H 1.82 2.66 -0.64
H 0.24 -1.26 1.79
Br 1.39 1.41 -2.73
H -1.46 0.69 0.82
C -1.33 -0.03 0.01
C 0.16 -0.36 -0.20
H 2.22 0.27 -0.05
H 0.08 2.32 -0.83
C 1.22 0.69 0.03

Vibrational wavenumbers, cm⁻¹: 54, 97, 111, 155, 184, 207, 219, 435, 473, 606, 623, 687, 764, 789, 887, 913, 941, 967, 983, 1045, 1061, 1104, 1159, 1168, 1198, 1221, 1254, 1263, 1265, 1269, 1279, 1292, 1362, 1385, 1482, 1484, 1491, 1519, 3057, 3065, 3071, 3075, 3106, 3114, 3120, 3128, 3141, 3185
Zero-point energy: 392 kJ/mol
Entropy at 298.15 K (vibrations below 60 cm^-1 counted as 60): 412.3 J/(mol K)
Rotational constants (GHz): 1.171, 0.528, 0.390

COBCS, C2H7BOS

12
C2H7BOS
O 0.08 -0.11 -0.88
H -1.72 0.73 -1.48
H 1.38 1.10 1.99
H -0.88 1.25 0.56
H -0.58 0.30 -2.78
H 2.13 -0.08 0.89
H -1.46 -0.98 -1.92
H 0.32 -1.96 1.43
S 0.49 -1.04 2.40
C 1.19 0.26 1.32
C -0.99 -0.00 -1.82
B 0.04 0.54 0.30

Vibrational wavenumbers, cm⁻¹: 69, 104, 153, 225, 274, 286, 454, 672, 761, 860, 918, 1020, 1024, 1120, 1155, 1194, 1197, 1241, 1400, 1459, 1502, 1507, 1521, 2591, 2701, 3045, 3081, 3130, 3137, 3145
Zero-point energy: 245 kJ/mol
Entropy at 298.15 K (vibrations below 60 cm^-1 counted as 60): 349.4 J/(mol K)
Rotational constants (GHz): 10.941, 1.735, 1.608